Computed positions (Å), relaxed molecules. Atoms in no particular order

Positions:
H1 0.617 -0.075 -2.826
N2 -0.436 -2.099 -1.930
H3 1.031 -1.611 -0.396
C4 -0.483 0.762 1.350
H5 -1.205 -2.441 -1.369
H6 1.058 1.441 0.151
H7 -1.118 0.362 -1.375
H8 0.460 0.858 3.249
C9 0.380 -1.211 -1.164
C10 -0.140 0.151 -0.965
H11 0.786 2.285 2.249
N12 0.213 0.902 0.192
N13 0.974 -0.066 -1.877
H14 -0.806 2.053 3.002
C15 0.032 1.552 2.527
H16 0.096 -2.898 -2.246
O17 -1.459 0.035 1.426

Bonds of each atom but hydrogen, with their lengths:
N2: H5 1.011, C9 1.429, H16 1.011
C4: N12 1.358, C15 1.508, O17 1.219
C9: N2 1.429, H3 1.083, C10 1.471, N13 1.474
C10: H7 1.081, C9 1.471, N12 1.424, N13 1.456
N12: C4 1.358, H6 1.003, C10 1.424
N13: H1 1.014, C9 1.474, C10 1.456
C15: C4 1.508, H8 1.089, H11 1.088, H14 1.086
O17: C4 1.219

Double bond: C4=O17

SMILES: CC(=O)N[C@H]1N[C@@H]1N

Atoms in the order of the SMILES: C15, C4, O17, N12, C10, N13, C9, N2

---

Positions:
H1 2.721 0.878 -0.203
H2 0.855 -0.523 -0.743
O3 -0.885 -0.216 0.328
H4 2.455 2.623 0.340
C5 -0.351 -0.769 1.473
H6 -0.462 -2.444 2.759
H7 0.032 0.867 -2.655
C8 -0.782 -1.973 1.845
H9 0.354 -0.183 2.044
C10 2.033 1.685 0.010
C11 0.091 0.249 -0.603
C12 0.720 1.524 -0.132
H13 -1.487 1.133 -1.755
H14 -1.878 -2.196 0.335
C15 -0.643 0.461 -1.904
F16 -1.134 -0.746 -2.368
H17 0.035 2.332 0.099
O18 -1.672 -2.704 1.130

Bonds of each atom but hydrogen, with their lengths:
O3: C5 1.379, C11 1.427
C5: O3 1.379, C8 1.332, H9 1.080
C8: C5 1.332, H6 1.077, O18 1.356
C10: H1 1.082, H4 1.080, C12 1.330
C11: H2 1.095, O3 1.427, C12 1.498, C15 1.509
C12: C10 1.330, C11 1.498, H17 1.084
C15: H7 1.088, C11 1.509, H13 1.089, F16 1.383
F16: C15 1.383
O18: C8 1.356, H14 0.966

Double bonds: C5=C8, C10=C12

SMILES: C=C[C@H](CF)O/C=C\O

Atoms in the order of the SMILES: C10, C12, C11, C15, F16, O3, C5, C8, O18

---

Positions:
C1 0.010 -1.536 0.053
H2 -0.933 3.110 0.008
H3 -2.104 -1.590 0.352
C4 0.786 1.728 0.268
C5 -1.249 -1.032 0.740
H6 -1.607 0.722 -0.473
C7 -0.357 1.304 1.151
C8 1.541 -1.810 -2.195
H9 -2.411 0.723 1.086
C10 -1.475 0.471 0.581
Cl11 0.322 -3.239 0.570
H12 1.788 -2.820 -1.876
H13 0.085 3.459 1.477
H14 -1.164 -1.278 1.799
C15 -0.225 2.739 0.735
H16 1.777 1.772 0.695
H17 2.242 -1.097 -1.763
H18 -0.103 1.087 2.182
H19 1.592 -1.751 -3.278
H20 0.744 1.423 -0.768
S21 -0.146 -1.403 -1.725
H22 0.886 -0.982 0.379

Bonds of each atom but hydrogen, with their lengths:
C1: C5 1.520, Cl11 1.807, S21 1.790, H22 1.087
C4: C7 1.505, C15 1.504, H16 1.080, H20 1.081
C5: C1 1.520, H3 1.092, C10 1.528, H14 1.091
C7: C4 1.505, C10 1.506, C15 1.500, H18 1.084
C8: H12 1.088, H17 1.089, H19 1.086, S21 1.798
C10: C5 1.528, H6 1.091, C7 1.506, H9 1.093
Cl11: C1 1.807
C15: H2 1.080, C4 1.504, C7 1.500, H13 1.079
S21: C1 1.790, C8 1.798

SMILES: CS[C@H](Cl)CCC1CC1

Atoms in the order of the SMILES: C8, S21, C1, Cl11, C5, C10, C7, C4, C15

---

Positions:
H1 0.401 1.466 1.393
N2 -1.150 -1.770 1.803
C3 1.024 -0.569 0.976
H4 -0.848 2.142 -0.781
H5 1.567 1.338 0.125
F6 -1.481 0.314 -2.659
B7 -0.415 1.054 -0.577
C8 -0.990 -0.133 -1.465
C9 0.666 0.854 0.527
F10 -0.011 -1.052 -1.770
H11 1.758 -0.551 1.781
C12 -0.167 -1.271 1.455
H13 -1.796 -0.679 -0.963
H14 1.443 -1.144 0.154

Bonds of each atom but hydrogen, with their lengths:
N2: C12 1.156
C3: C9 1.535, H11 1.090, C12 1.463, H14 1.087
F6: C8 1.366
B7: H4 1.189, C8 1.590, C9 1.558
C8: F6 1.366, B7 1.590, F10 1.377, H13 1.095
C9: H1 1.093, C3 1.535, H5 1.099, B7 1.558
F10: C8 1.377
C12: N2 1.156, C3 1.463

Triple bond: N2#C12

SMILES: N#CCCBC(F)F

Atoms in the order of the SMILES: N2, C12, C3, C9, B7, C8, F6, F10

---

Positions:
C1 -0.142 -0.929 2.506
H2 -2.213 0.780 2.803
H3 0.184 -1.973 -0.947
O4 -0.127 -1.841 -0.044
H5 2.861 1.541 -1.444
H6 -2.450 -0.763 -0.617
C7 2.133 1.294 -2.216
H8 0.298 1.484 -0.238
C9 -0.959 -0.234 1.460
H10 -0.437 -0.596 3.500
H11 0.923 -0.730 2.379
O12 0.889 -0.721 -2.416
C13 -0.558 -0.483 0.016
N14 -1.658 -0.188 -0.875
H15 1.430 0.286 0.364
H16 -0.267 -2.008 2.437
H17 2.632 0.957 -3.118
H18 -2.538 1.086 1.002
C19 0.610 0.443 -0.342
C20 1.180 0.240 -1.726
H21 1.568 2.203 -2.429
H22 -1.396 -0.437 -1.820
C23 -1.962 0.590 1.768

Bonds of each atom but hydrogen, with their lengths:
C1: C9 1.498, H10 1.089, H11 1.091, H16 1.088
O4: H3 0.964, C13 1.426
C7: H5 1.089, H17 1.085, C20 1.503, H21 1.091
C9: C1 1.498, C13 1.519, C23 1.334
O12: C20 1.218
C13: O4 1.426, C9 1.519, N14 1.446, C19 1.533
N14: H6 1.012, C13 1.446, H22 1.012
C19: H8 1.092, C13 1.533, H15 1.093, C20 1.510
C20: C7 1.503, O12 1.218, C19 1.510
C23: H2 1.082, C9 1.334, H18 1.079

Double bonds: C9=C23, O12=C20

SMILES: C=C(C)[C@](N)(O)CC(C)=O

Atoms in the order of the SMILES: C23, C9, C1, C13, N14, O4, C19, C20, C7, O12

---

Positions:
C1 0.150 0.649 -0.721
C2 1.766 -1.528 -0.103
H3 -2.904 1.546 1.662
C4 0.676 -1.224 0.693
Br5 -3.289 0.797 -0.669
H6 1.468 0.962 -2.390
C7 1.243 0.357 -1.524
H8 -0.472 1.488 -0.994
C9 -0.150 -0.130 0.404
S10 -1.618 -0.587 2.672
H11 2.398 -2.374 0.122
H12 0.449 -1.834 1.555
Cl13 3.400 -1.107 -2.208
H14 -1.659 2.208 0.567
C15 -1.297 0.190 1.275
C16 2.043 -0.731 -1.209
C17 -2.203 1.318 0.869

Bonds of each atom but hydrogen, with their lengths:
C1: C7 1.387, H8 1.080, C9 1.401
C2: C4 1.384, H11 1.080, C16 1.391
C4: C2 1.384, C9 1.401, H12 1.080
Br5: C17 1.954
C7: C1 1.387, H6 1.080, C16 1.387
C9: C1 1.401, C4 1.401, C15 1.475
S10: C15 1.630
Cl13: C16 1.727
C15: C9 1.475, S10 1.630, C17 1.503
C16: C2 1.391, C7 1.387, Cl13 1.727
C17: H3 1.083, Br5 1.954, H14 1.086, C15 1.503

Double bond: S10=C15
Aromatic bonds: C1:C7, C1:C9, C2:C4, C2:C16, C4:C9, C7:C16

SMILES: S=C(CBr)c1ccc(Cl)cc1

Atoms in the order of the SMILES: S10, C15, C17, Br5, C9, C4, C2, C16, Cl13, C7, C1

---

Positions:
C1 -0.216 4.171 0.571
H2 -2.055 -2.100 0.081
O3 -1.512 -5.758 -1.635
C4 -1.843 -4.499 -1.286
H5 3.140 4.627 0.751
H6 1.935 0.141 0.133
O7 -2.775 -3.914 -1.769
C8 1.013 4.801 0.689
C9 -0.925 -3.970 -0.214
C10 -0.247 2.793 0.420
H11 -1.205 2.304 0.317
F12 1.045 6.135 0.832
H13 1.000 -2.064 -0.123
C14 0.934 2.041 0.388
H15 -1.120 0.166 0.279
C16 2.150 2.719 0.507
C17 2.202 4.100 0.660
H18 -1.194 -4.508 0.701
H19 -2.159 -6.035 -2.297
H20 -1.121 4.759 0.589
C21 -0.116 -0.231 0.181
H22 0.097 -4.260 -0.451
C23 -0.002 -1.663 0.000
H24 3.074 2.156 0.478
C25 -1.051 -2.495 -0.026
C26 0.950 0.587 0.224

Bonds of each atom but hydrogen, with their lengths:
C1: C8 1.386, C10 1.387, H20 1.079
O3: C4 1.348, H19 0.966
C4: O3 1.348, O7 1.202, C9 1.507
O7: C4 1.202
C8: C1 1.386, F12 1.342, C17 1.381
C9: C4 1.507, H18 1.095, H22 1.088, C25 1.492
C10: C1 1.387, H11 1.081, C14 1.400
F12: C8 1.342
C14: C10 1.400, C16 1.397, C26 1.463
C16: C14 1.397, C17 1.390, H24 1.082
C17: H5 1.080, C8 1.381, C16 1.390
C21: H15 1.084, C23 1.448, C26 1.344
C23: H13 1.086, C21 1.448, C25 1.339
C25: H2 1.084, C9 1.492, C23 1.339
C26: H6 1.085, C14 1.463, C21 1.344

Double bonds: C4=O7, C21=C26, C23=C25
Aromatic bonds: C1:C8, C1:C10, C8:C17, C10:C14, C14:C16, C16:C17

SMILES: O=C(O)C/C=C/C=C/c1ccc(F)cc1

Atoms in the order of the SMILES: O7, C4, O3, C9, C25, C23, C21, C26, C14, C16, C17, C8, F12, C1, C10

---

Positions:
H1 -0.315 -2.054 1.096
C2 -1.288 -1.387 3.348
H3 -2.245 0.318 0.717
H4 -0.859 -2.158 -1.374
C5 -0.724 -1.188 -0.899
O6 0.589 -0.787 -1.297
H7 -1.333 3.025 -2.568
C8 0.047 1.527 -1.574
H9 -1.612 -1.227 4.370
H10 0.773 0.647 0.166
C11 -0.690 2.323 -2.098
H12 2.267 2.518 -2.326
H13 -0.206 -1.265 3.279
H14 3.958 1.807 -2.072
O15 -1.954 -0.414 2.562
H16 -1.558 -2.394 3.025
C17 -0.883 -1.291 0.583
H18 3.007 -0.053 -0.819
C19 -1.691 -0.453 1.239
C20 2.374 0.726 -1.224
C21 2.892 1.740 -1.911
H22 -1.464 -0.497 -1.313
C23 0.916 0.539 -0.916

Bonds of each atom but hydrogen, with their lengths:
C2: H9 1.084, H13 1.091, O15 1.417, H16 1.091
C5: H4 1.088, O6 1.429, C17 1.494, H22 1.094
O6: C5 1.429, C23 1.418
C8: C11 1.205, C23 1.471
C11: H7 1.062, C8 1.205
O15: C2 1.417, C19 1.349
C17: H1 1.081, C5 1.494, C19 1.336
C19: H3 1.083, O15 1.349, C17 1.336
C20: H18 1.082, C21 1.330, C23 1.502
C21: H12 1.081, H14 1.080, C20 1.330
C23: O6 1.418, C8 1.471, H10 1.097, C20 1.502

Double bonds: C17=C19, C20=C21
Triple bond: C8#C11

SMILES: C#C[C@H](C=C)OC/C=C/OC

Atoms in the order of the SMILES: C11, C8, C23, C20, C21, O6, C5, C17, C19, O15, C2